Enthalpies of homolysis (computed, isolated molecules, 298.15 K, machine-learned potential, ±2 kJ/mol):

**C#CCOC(=O)NCCl**

| bond | radicals formed | enthalpy of homolysis (kJ/mol) |
| --- | --- | --- |
| C-H | [C]#CCOC(=O)NCCl + [H] (hydrogen atom) | 559 |
| C-C | [C]#C + [CH2]OC(=O)NCCl | 507 |
| N-H | C#CCOC(=O)[N]CCl + [H] (hydrogen atom) | 463 |
| C-N | C#CCO[C]=O + [NH]CCl | 426 |
| C-O | C#CC[O] + O=[C]NCCl | 422 |
| C-H | C#CCOC(=O)N[CH]Cl + [H] (hydrogen atom) | 401 |
| C-N | C#CCOC([NH])=O + [CH2]Cl | 401 |
| C-H | C#C[CH]OC(=O)NCCl + [H] (hydrogen atom) | 366 |
| C-Cl | C#CCOC(=O)N[CH2] + [Cl] (chlorine atom) | 330 |
| C-O | C#C[CH2] + [O]C(=O)NCCl | 318 |

**C#CCOC(=O)NCF**

| bond | radicals formed | enthalpy of homolysis (kJ/mol) |
| --- | --- | --- |
| C-H | [C]#CCOC(=O)NCF + [H] (hydrogen atom) | 559 |
| C-C | [C]#C + [CH2]OC(=O)NCF | 507 |
| N-H | C#CCOC(=O)[N]CF + [H] (hydrogen atom) | 464 |
| C-F | C#CCOC(=O)N[CH2] + [F] (fluorine atom) | 462 |
| C-N | C#CCOC([NH])=O + [CH2]F | 428 |
| C-N | C#CCO[C]=O + [NH]CF | 426 |
| C-O | C#CC[O] + O=[C]NCF | 421 |
| C-H | C#CCOC(=O)N[CH]F + [H] (hydrogen atom) | 418 |
| C-H | C#C[CH]OC(=O)NCF + [H] (hydrogen atom) | 366 |
| C-O | C#C[CH2] + [O]C(=O)NCF | 317 |

**C#CCOC(=O)NCN(C)C**

| bond | radicals formed | enthalpy of homolysis (kJ/mol) |
| --- | --- | --- |
| C-H | [C]#CCOC(=O)NCN(C)C + [H] (hydrogen atom) | 559 |
| C-C | [C]#C + [CH2]OC(=O)NCN(C)C | 506 |
| N-H | C#CCOC(=O)[N]CN(C)C + [H] (hydrogen atom) | 453 |
| C-N | C#CCO[C]=O + CN(C)C[NH] | 431 |
| C-O | C#CC[O] + CN(C)CN[C]=O | 415 |
| C-H | C#CCOC(=O)N[CH]N(C)C + [H] (hydrogen atom) | 394 |
| C-H | C#CCOC(=O)NCN([CH2])C + [H] (hydrogen atom) | 386 |
| C-N | C#CCOC([NH])=O + [CH2]N(C)C | 383 |
| C-H | C#C[CH]OC(=O)NCN(C)C + [H] (hydrogen atom) | 364 |
| C-N | C#CCOC(=O)NC[N]C + [CH3] (methyl radical) | 337 |
| C-N | C#CCOC(=O)N[CH2] + C[N]C | 321 |
| C-O | C#C[CH2] + CN(C)CNC([O])=O | 312 |